## Bond dissociation enthalpies (computed, isolated molecules, 298.15 K, ±2 kJ/mol)

### Cc1ccc2cc(C(N)=O)oc2c1

| bond | radicals formed | bond dissociation enthalpy (kJ/mol) |
| --- | --- | --- |
| C-C | [CH3] (methyl radical) + NC(=O)c1cc2cc[c]cc2o1 | 433 |
| C-C | Cc1ccc2c[c]oc2c1 + N[C]=O | 459 |
| C-N | Cc1ccc2cc([C]=O)oc2c1 + [NH2] (amino radical) | 422 |
| C-H | [CH2]c1ccc2cc(C(N)=O)oc2c1 + [H] (hydrogen atom) | 370 |
| C-H | Cc1[c]cc2cc(C(N)=O)oc2c1 + [H] (hydrogen atom) | 473 |
| C-H | Cc1c[c]c2cc(C(N)=O)oc2c1 + [H] (hydrogen atom) | 475 |
| C-H | Cc1ccc2[c]c(C(N)=O)oc2c1 + [H] (hydrogen atom) | 508 |
| N-H | Cc1ccc2cc(C([NH])=O)oc2c1 + [H] (hydrogen atom) | 474 |
| C-H | Cc1[c]c2oc(C(N)=O)cc2cc1 + [H] (hydrogen atom) | 481 |

### N#CCC(=O)c1cccc(S)c1

| bond | radicals formed | bond dissociation enthalpy (kJ/mol) |
| --- | --- | --- |
| C-C | [C]#N + [CH2]C(=O)c1cccc(S)c1 | 468 |
| C-C | [CH2]C#N + O=[C]c1cccc(S)c1 | 312 |
| C-C | N#CC[C]=O + Sc1c[c]ccc1 | 417 |
| C-S | N#CCC(=O)c1c[c]ccc1 + [SH] (sulfanyl radical) | 367 |
| C-H | N#C[CH]C(=O)c1cccc(S)c1 + [H] (hydrogen atom) | 378 |
| C-H | N#CCC(=O)c1[c]ccc(S)c1 + [H] (hydrogen atom) | 472 |
| C-H | N#CCC(=O)c1c[c]cc(S)c1 + [H] (hydrogen atom) | 474 |
| C-H | N#CCC(=O)c1cc[c]c(S)c1 + [H] (hydrogen atom) | 475 |
| S-H | N#CCC(=O)c1cccc([S])c1 + [H] (hydrogen atom) | 341 |
| C-H | N#CCC(=O)c1[c]c(S)ccc1 + [H] (hydrogen atom) | 468 |

### COCCC(O)CC1CC1

| bond | radicals formed | bond dissociation enthalpy (kJ/mol) |
| --- | --- | --- |
| C-O | [CH3] (methyl radical) + [O]CCC(O)CC1CC1 | 354 |
| C-O | C[O] (methoxy radical) + [CH2]CC(O)CC1CC1 | 364 |
| C-C | [CH2]OC + [CH2]C(O)CC1CC1 | 372 |
| C-C | [CH2]COC + O[CH]CC1CC1 | 370 |
| C-O | COCC[CH]CC1CC1 + [OH] (hydroxyl radical) | 410 |
| C-C | COCC[CH]O + [CH2]C1CC1 | 345 |
| C-C | [CH2]C(O)CCOC + [CH]1CC1 | 415 |
| C-H | [CH2]OCCC(O)CC1CC1 + [H] (hydrogen atom) | 407 |
| C-H | CO[CH]CC(O)CC1CC1 + [H] (hydrogen atom) | 399 |
| C-H | COC[CH]C(O)CC1CC1 + [H] (hydrogen atom) | 422 |
| C-H | COCC[C](O)CC1CC1 + [H] (hydrogen atom) | 388 |
| O-H | COCCC([O])CC1CC1 + [H] (hydrogen atom) | 446 |
| C-H | COCCC(O)[CH]C1CC1 + [H] (hydrogen atom) | 410 |
| C-H | COCCC(O)C[C]1CC1 + [H] (hydrogen atom) | 444 |
| C-H | COCCC(O)CC1[CH]C1 + [H] (hydrogen atom) | 455 |

### NC(=O)c1cc(O)cc([N+](=O)[O-])c1

| bond | radicals formed | bond dissociation enthalpy (kJ/mol) |
| --- | --- | --- |
| C-N | [NH2] (amino radical) + O=[C]c1cc(O)cc([N+](=O)[O-])c1 | 418 |
| C-C | N[C]=O + O=[N+]([O-])c1c[c]cc(O)c1 | 422 |
| C-O | NC(=O)c1c[c]cc([N+](=O)[O-])c1 + [OH] (hydroxyl radical) | 471 |
| N-H | [NH]C(=O)c1cc(O)cc([N+](=O)[O-])c1 + [H] (hydrogen atom) | 467 |
| C-H | NC(=O)c1[c]c(O)cc([N+](=O)[O-])c1 + [H] (hydrogen atom) | 478 |
| O-H | NC(=O)c1cc([O])cc([N+](=O)[O-])c1 + [H] (hydrogen atom) | 384 |
| C-H | NC(=O)c1cc(O)[c]c([N+](=O)[O-])c1 + [H] (hydrogen atom) | 489 |
| C-H | NC(=O)c1[c]c([N+](=O)[O-])cc(O)c1 + [H] (hydrogen atom) | 479 |
| C-N | NC(=O)c1c[c]cc(O)c1 + O=[N+][O-] | 305 |

### CC(C)(C)c1ccncn1

| bond | radicals formed | bond dissociation enthalpy (kJ/mol) |
| --- | --- | --- |
| C-C | [CH3] (methyl radical) + C[C](C)c1ccncn1 | 315 |
| C-C | C[C](C)C (tert-butyl radical) + [c]1ccncn1 | 400 |
| C-H | [CH2]C(C)(C)c1ccncn1 + [H] (hydrogen atom) | 428 |
| C-H | CC(C)(C)c1[c]cncn1 + [H] (hydrogen atom) | 472 |
| C-H | CC(C)(C)c1c[c]ncn1 + [H] (hydrogen atom) | 442 |
| C-H | CC(C)(C)c1ccn[c]n1 + [H] (hydrogen atom) | 449 |

### CS(=O)(=O)c1coc(F)n1

| bond | radicals formed | bond dissociation enthalpy (kJ/mol) |
| --- | --- | --- |
| C-S | [CH3] (methyl radical) + O=[S](=O)c1coc(F)n1 | 312 |
| C-S | C[S](=O)=O + Fc1n[c]co1 | 358 |
| C-F | CS(=O)(=O)c1co[c]n1 + [F] (fluorine atom) | 549 |
| C-H | [CH2]S(=O)(=O)c1coc(F)n1 + [H] (hydrogen atom) | 439 |
| C-H | CS(=O)(=O)c1[c]oc(F)n1 + [H] (hydrogen atom) | 521 |

### O=C1C=CC=CC1C1CO1

| bond | radicals formed | bond dissociation enthalpy (kJ/mol) |
| --- | --- | --- |
| C-C | O=C1[CH]C=CC=C1 + [CH]1CO1 | 270 |
| C-H | O=C1[C]=CC=CC1C1CO1 + [H] (hydrogen atom) | 477 |
| C-H | O=C1C=[C]C=CC1C1CO1 + [H] (hydrogen atom) | 461 |
| C-H | O=C1C=C[C]=CC1C1CO1 + [H] (hydrogen atom) | 470 |
| C-H | O=C1C=CC=[C]C1C1CO1 + [H] (hydrogen atom) | 466 |
| C-H | O=C1C=CC=C[C]1C1CO1 + [H] (hydrogen atom) | 276 |
| C-H | O=C1C=CC=CC1[C]1CO1 + [H] (hydrogen atom) | 435 |
| C-H | O=C1C=CC=CC1C1[CH]O1 + [H] (hydrogen atom) | 436 |

### NC(=O)c1cnc(C(N)=O)cn1

| bond | radicals formed | bond dissociation enthalpy (kJ/mol) |
| --- | --- | --- |
| C-N | [NH2] (amino radical) + NC(=O)c1cnc([C]=O)cn1 | 442 |
| C-C | N[C]=O + NC(=O)c1cn[c]cn1 | 416 |
| N-H | [NH]C(=O)c1cnc(C(N)=O)cn1 + [H] (hydrogen atom) | 490 |
| C-H | NC(=O)c1[c]nc(C(N)=O)cn1 + [H] (hydrogen atom) | 463 |